Computed tautomers (isolated molecules, 298.15 K, ±0.014 to 0.03 eV):

tautomer A                  tautomer B                  ΔH (A to B) (eV)  ΔG (A to B) (eV)
CC=NC=C(N)O                 CC=NCC(N)=O                 -0.695            -0.726
CC=NCC(=N)O                 CC=NCC(N)=O                 -0.539            -0.554
COC(O)=C1CCC(Cc2ccccc2)CC1  COC(=O)C1CCC(Cc2ccccc2)CC1  -1.215            -1.196
CSCN=C(O)NCC(=N)O           CSCNC(=O)NCC(N)=O           -1.088            -1.112
CSCNC(=O)NCC(=N)O           CSCNC(=O)NCC(N)=O           -0.496            -0.517
CSCNC(=O)NC=C(N)O           CSCNC(=O)NCC(N)=O           -0.914            -0.922
CSCNC(O)=NCC(N)=O           CSCNC(=O)NCC(N)=O           -0.603            -0.621
CSCCC=C(O)N=[N+]=[N-]       CSCCCC(=O)N=[N+]=[N-]       -0.888            -0.867